Tautomers (computed, gas phase, 298.15 K, machine-learned potential, ±0.02 eV)

{"tautomer_a": "C=CCOC(O)C(O)=CC", "tautomer_b": "C=CCOC(=O)C(O)CC", "delta_h_a_to_b_ev": -1.042, "delta_g_a_to_b_ev": -1.025}
{"tautomer_a": "C=CCOC(O)C(=O)CC", "tautomer_b": "C=CCOC(=O)C(O)CC", "delta_h_a_to_b_ev": -0.586, "delta_g_a_to_b_ev": -0.556}
{"tautomer_a": "C=CCOC(O)=C(O)CC", "tautomer_b": "C=CCOC(=O)C(O)CC", "delta_h_a_to_b_ev": -1.163, "delta_g_a_to_b_ev": -1.147}
{"tautomer_a": "COC=C(O)OC(C)CCc1ccccc1", "tautomer_b": "COCC(=O)OC(C)CCc1ccccc1", "delta_h_a_to_b_ev": -1.134, "delta_g_a_to_b_ev": -1.111}
{"tautomer_a": "C=CC=C(OC)C(O)=CC(C)=O", "tautomer_b": "C=CC=C(OC)C(=O)CC(C)=O", "delta_h_a_to_b_ev": 0.126, "delta_g_a_to_b_ev": 0.105}
{"tautomer_a": "C=CC=C(OC)C(=O)CC(=C)O", "tautomer_b": "C=CC=C(OC)C(=O)CC(C)=O", "delta_h_a_to_b_ev": -0.477, "delta_g_a_to_b_ev": -0.512}
{"tautomer_a": "C=CC=C(OC)C(=O)C=C(C)O", "tautomer_b": "C=CC=C(OC)C(=O)CC(C)=O", "delta_h_a_to_b_ev": 0.150, "delta_g_a_to_b_ev": 0.106}
{"tautomer_a": "C=CC=C(OC)C(O)=CC(=C)O", "tautomer_b": "C=CC=C(OC)C(=O)CC(C)=O", "delta_h_a_to_b_ev": -0.604, "delta_g_a_to_b_ev": -0.625}
{"tautomer_a": "C=CC=C(C#N)C(O)=C(C)C", "tautomer_b": "C=CC=C(C#N)C(=O)C(C)C", "delta_h_a_to_b_ev": -0.545, "delta_g_a_to_b_ev": -0.518}
{"tautomer_a": "CC(C)CN(C)C(O)=CCl", "tautomer_b": "CC(C)CN(C)C(=O)CCl", "delta_h_a_to_b_ev": -0.879, "delta_g_a_to_b_ev": -0.892}
{"tautomer_a": "N=C(O)c1ccc(CO)o1", "tautomer_b": "NC(=O)c1ccc(CO)o1", "delta_h_a_to_b_ev": -0.513, "delta_g_a_to_b_ev": -0.534}